Effects of one substituent (computed, gas phase, 298.15 K, ±2 kJ/mol):

Bond dissociation enthalpy:

substituent: molecule, product, bond dissociation enthalpy (kJ/mol)
acetamido: CC(=O)NN1CCC(C(N)=O)C1, CC(=O)NN1CC[C](C(N)=O)C1 + [H], 389
phenyl: NC(=O)C1CCN(c2ccccc2)C1, NC(=O)[C]1CCN(c2ccccc2)C1 + [H], 387
benzyl: NC(=O)C1CCN(Cc2ccccc2)C1, NC(=O)[C]1CCN(Cc2ccccc2)C1 + [H], 388
methylsulfonyl: CS(=O)(=O)N1CCC(C(N)=O)C1, CS(=O)(=O)N1CC[C](C(N)=O)C1 + [H], 392
acetoxy: CC(=O)ON1CCC(C(N)=O)C1, CC(=O)ON1CC[C](C(N)=O)C1 + [H], 394
acetyl: CC(=O)N1CCC(C(N)=O)C1, CC(=O)N1CC[C](C(N)=O)C1 + [H], 387
hydroxymethyl: NC(=O)C1CCN(CO)C1, NC(=O)[C]1CCN(CO)C1 + [H], 385
aminomethyl: NCN1CCC(C(N)=O)C1, NCN1CC[C](C(N)=O)C1 + [H], 387

formyl: NC(=O)CC#CCC=O, [CH2]C(N)=O + [C]#CCC=O, 522
methyl: CCC#CCC(N)=O, [C]#CCC + [CH2]C(N)=O, 509
bromo: NC(=O)CC#CCBr, [CH2]C(N)=O + [C]#CCBr, 517
dimethylamino: CN(C)CC#CCC(N)=O, [C]#CCN(C)C + [CH2]C(N)=O, 507
aminomethyl: NCCC#CCC(N)=O, [C]#CCCN + [CH2]C(N)=O, 516
hydroxymethyl: NC(=O)CC#CCCO, [CH2]C(N)=O + [C]#CCCO, 511
methylthio: CSCC#CCC(N)=O, [C]#CCSC + [CH2]C(N)=O, 514
methoxy: COCC#CCC(N)=O, [C]#CCOC + [CH2]C(N)=O, 511

Proton affinity:

substituent: molecule, product, proton affinity (kJ/mol)
methoxycarbonyl: COC(=O)CNC(=O)COS(=O)(=O)O, COC(=O)CNC(=[OH+])COS(=O)(=O)O, 862
methylthio: CSCNC(=O)COS(=O)(=O)O, CSCNC(=[OH+])COS(=O)(=O)O, 856
acetoxy: CC(=O)OCNC(=O)COS(=O)(=O)O, CC(=O)OCNC(=[OH+])COS(=O)(=O)O, 850
vinyl: C=CCNC(=O)COS(=O)(=O)O, C=CCNC(=[OH+])COS(=O)(=O)O, 859
benzyl: O=C(COS(=O)(=O)O)NCCc1ccccc1, O=S(=O)(O)OCC(=[OH+])NCCc1ccccc1, 880
isopropyl: CC(C)CNC(=O)COS(=O)(=O)O, CC(C)CNC(=[OH+])COS(=O)(=O)O, 867
H: CNC(=O)COS(=O)(=O)O, CNC(=[OH+])COS(=O)(=O)O, 857
phenyl: O=C(COS(=O)(=O)O)NCc1ccccc1, O=S(=O)(O)OCC(=[OH+])NCc1ccccc1, 869